# Bonds broken and formed, computed (gas phase, 298.15 K, bond dissociation enthalpies in kJ/mol, ±2 kJ/mol)

NCc1ccc2nc(Br)[nH]c2c1 + O (water) -> NCc1ccc2nc(O)[nH]c2c1 + Br (hydrogen bromide)
Broken: C-Br in NCc1ccc2nc(Br)[nH]c2c1 349, O-H in O (water) 496
Formed: C-O in NCc1ccc2nc(O)[nH]c2c1 504, Br-H in Br (hydrogen bromide) 365
ΔH = 845 - 869 = -24 kJ/mol